Calculated positions (Å), a relaxed molecule. Atoms in the order of the SMILES, hydrogens last

**CN(/C=C\CO)CC(F)F**

Double bond: C3=C4

Angles: C1–N2–C3 122°, C1–N2–C7 118°, C3–N2–C7 117°, N2–C3–C4 131°, C3–C4–C5 129°, C4–C5–O6 114°, N2–C7–C8 113°, C7–C8–F9 109°, C7–C8–F10 110°, F9–C8–F10 107°

C3=C4 Z: N2 and C5 on the same side

atom x y z
C1 0.985 -0.759 -0.766
N2 0.609 0.428 -0.022
C3 -0.322 0.401 0.987
C4 -1.039 -0.614 1.514
C5 -1.074 -2.054 1.111
O6 0.042 -2.815 1.592
C7 0.890 1.707 -0.623
C8 -0.135 2.122 -1.656
F9 0.160 3.368 -2.110
F10 -0.090 1.282 -2.724
H11 1.118 -1.588 -0.075
H12 0.253 -1.033 -1.528
H13 1.932 -0.563 -1.267
H14 -0.456 1.378 1.440
H15 -1.641 -0.338 2.370
H16 -2.002 -2.499 1.478
H17 -1.062 -2.179 0.032
H18 0.213 -2.527 2.491
H19 1.865 1.681 -1.111
H20 0.913 2.478 0.147
H21 -1.157 2.123 -1.276